Vibrations of Cc1cccc(OCc2cnccn2)n1, C11H11N3O (calculated, isolated molecules, harmonic):

Vibrational wavenumbers, cm⁻¹: 25, 36, 45, 98, 155, 174, 204, 236, 262, 341, 386, 409, 449, 460, 529, 551, 589, 615, 625, 673, 728, 747, 763, 804, 840, 846, 888, 940, 959, 988, 1001, 1002, 1029, 1035, 1058, 1064, 1074, 1092, 1108, 1168, 1188, 1197, 1261, 1270, 1286, 1298, 1320, 1348, 1399, 1415, 1437, 1460, 1483, 1485, 1493, 1507, 1511, 1584, 1626, 1632, 1651, 3048, 3078, 3119, 3133, 3140, 3178, 3192, 3194, 3197, 3210, 3223
Zero-point energy: 129.5 kcal/mol
Entropy at 298.15 K (vibrations below 60 cm^-1 counted as 60): 467.3 J/(mol K)
Rotational constants (GHz): 1.140, 0.391, 0.354